**Heats of reaction (calculated, gas phase, 298.15 K, ±3 kJ/mol)**

| reaction | type | reaction enthalpy (kJ/mol) |
| --- | --- | --- |
| CSc1ccc(O)o1 + nitric acid, O[N+](=O)[O-] → CSc1cc([N+](=O)[O-])c(O)o1 + water, O | nitration of the aromatic ring with nitric acid | -145.9 |
| CSc1ccc(O)o1 + hydrogen peroxide, OO → CS(=O)c1ccc(O)o1 + water, O | oxidation of the sulfur atom with hydrogen peroxide | -198.9 |
| CSc1ccc(O)o1 + chlorine, ClCl → Oc1ccc(SCCl)o1 + hydrogen chloride, Cl | chlorination of a saturated carbon | -116.7 |
| CSc1ccc(O)o1 + chlorine, ClCl → CSc1cc(Cl)c(O)o1 + hydrogen chloride, Cl | chlorination of the aromatic ring | -111.9 |
| 2-methylthiofuran, CSc1ccco1 + chlorine, ClCl → ClCSc1ccco1 + hydrogen chloride, Cl | chlorination of a saturated carbon | -112.1 |
| 2-methylthiofuran, CSc1ccco1 + nitric acid, O[N+](=O)[O-] → CSc1ccc([N+](=O)[O-])o1 + water, O | nitration of the aromatic ring with nitric acid | -104.2 |
| 2-methylthiofuran, CSc1ccco1 + hydrogen peroxide, OO → 2-methylsulfinylfuran, CS(=O)c1ccco1 + water, O | oxidation of the sulfur atom with hydrogen peroxide | -197.8 |
| 2-methylthiofuran, CSc1ccco1 + chlorine, ClCl → CSc1cc(Cl)co1 + hydrogen chloride, Cl | chlorination of the aromatic ring | -104.9 |